# Proton affinities, calculated (gas phase, 298.15 K, from a machine-learned potential, ±0.019 eV)

## Clc1ncc2c(n1)NCC2

ion formed	atom	proton affinity (eV)
Clc1nc2c(c[nH+]1)CCN2	N	9.868
Clc1ncc2c([nH+]1)NCC2	N	9.490
Clc1ncc2c(n1)[NH2+]CC2	N	8.766

## Clc1nccnn1

ion formed	atom	proton affinity (eV)
Clc1nccn[nH+]1	N	8.854
Clc1ncc[nH+]n1	N	8.706
Clc1nncc[nH+]1	N	8.377

## Clc1ncn[nH]1

ion formed	atom	proton affinity (eV)
Clc1[nH]nc[nH+]1	N	8.990
Clc1nc[nH+][nH]1	N	8.584

## Clc1ncncn1

ion formed	atom	proton affinity (eV)
Clc1nc[nH+]cn1	N	8.630
Clc1ncnc[nH+]1	N	8.552